**Geometry, computed (gas phase, Å, at the energy minimum)**

44
C16H27F
C 1.85 0.35 -1.38
H -2.59 1.75 0.52
C -2.08 0.74 2.31
H -3.10 0.39 2.48
H 0.70 3.24 1.05
H -1.03 3.55 0.94
H -0.44 -0.83 -1.83
C -1.83 2.02 3.09
C 1.38 -2.77 -2.46
C -1.88 0.96 0.81
H 0.80 -2.59 -3.37
C -0.29 2.82 1.28
H 3.00 0.13 -3.16
C 1.06 -0.43 -0.32
H 1.30 1.26 -1.64
H -1.42 -0.05 2.67
C 0.46 -2.70 -1.26
C 2.59 -1.86 -2.47
H 0.33 1.94 3.14
C 2.19 -0.40 -2.66
H 1.34 -0.36 -3.35
H -0.45 1.76 -0.57
H -2.59 2.76 2.83
H -1.86 -2.33 -0.33
C 0.65 0.53 0.81
H 3.17 -2.00 -1.55
C -1.30 -1.45 0.01
H -0.32 3.56 3.31
H -0.98 -1.68 1.03
H 1.76 -1.13 0.15
H -2.39 0.04 -1.06
H -0.37 -3.37 -1.45
F 1.83 -4.10 -2.55
C -0.48 1.52 0.50
H -1.92 1.84 4.17
C -0.45 2.61 2.78
C -2.26 -0.26 -0.02
H -3.24 -0.60 0.32
H 1.00 -3.10 -0.39
H 1.54 1.10 1.07
H 0.40 -0.05 1.70
C -0.08 -1.30 -0.91
H 3.22 -2.19 -3.30
H 2.78 0.68 -0.91
SMILES: F[C@@H]1CCC[C@H]2C[C@@H]3CCCC[C@@H]3CC[C@@H]2C1